Rocket cut from germanium, Ge40H50, heated, 1.5 ps at each temperature, computed

temperature (K),bonds left from before heating,pieces,outcome
300,100%,1,holds its shape
700,100%,1,holds its shape
1100,100%,1,holds its shape
1600,100%,1,holds its shape
2200,100%,1,holds its shape